Proton affinities, calculated (gas phase, 298.15 K, from a machine-learned potential, ±2 kJ/mol)

NC(Cc1ccccc1)C(=O)NCC(=O)O

ion formed,atom,proton affinity (kJ/mol)
[NH3+]C(Cc1ccccc1)C(=O)NCC(=O)O,N,948
NC(Cc1ccccc1)C(=[OH+])NCC(=O)O,O,938

NC(Cc1ccccc1)C(=O)NCCl

ion formed,atom,proton affinity (kJ/mol)
[NH3+]C(Cc1ccccc1)C(=O)NCCl,N,929
NC(Cc1ccccc1)C(=[OH+])NCCl,O,912

NC(Cc1ccccc1)C(=O)NCF

ion formed,atom,proton affinity (kJ/mol)
[NH3+]C(Cc1ccccc1)C(=O)NCF,N,927
NC(Cc1ccccc1)C(=[OH+])NCF,O,910